## Computed conformers (isolated molecules, atoms numbered as in the SMILES, hydrogens last, from a machine-learned potential, ±0.004 eV)

### O=C1CCCCN1O

conformer	shape	relative energy (eV)
1	C6-N7-O8-H17 160°; hydrogen bond O8-H···O1 1.90 Å	0.000
2	C6-N7-O8-H17 -151°; hydrogen bond O8-H···O1 1.94 Å	0.229

### O=C1CCCCN1[N+](=O)[O-]

conformer	shape	relative energy (eV)
1	C6-N7-N8-O9 -14°	0.000
2	C6-N7-N8-O9 -16°	0.123

### O=C[C@H]1CCN(CO)C(=O)C1

conformer	shape	relative energy (eV)
1	O1-C2-C3-C4 1°; C5-N6-C7-O8 -91°; N6-C7-O8-H20 -71°; hydrogen bond O8-H···O10 2.27 Å	0.000
2	O1-C2-C3-C4 15°; C5-N6-C7-O8 -101°; N6-C7-O8-H20 -68°; hydrogen bond O8-H···O10 2.25 Å	0.021
3	O1-C2-C3-C4 13°; C5-N6-C7-O8 93°; N6-C7-O8-H20 70°; hydrogen bond O8-H···O10 2.25 Å	0.024
4	O1-C2-C3-C4 2°; C5-N6-C7-O8 103°; N6-C7-O8-H20 68°; hydrogen bond O8-H···O10 2.26 Å	0.024
5	O1-C2-C3-C4 84°; C5-N6-C7-O8 92°; N6-C7-O8-H20 71°; hydrogen bond O8-H···O10 2.26 Å	0.080